Conformers (calculated, isolated molecules, atoms numbered as in the SMILES, hydrogens last, ±0.1 kcal/mol)

CC(=O)NCOCOCCCl:

conformer  shape                                                                                     relative energy (kcal/mol)
1          C1-C2-N4-C5 178°; C2-N4-C5-O6 103°; N4-C5-O6-C7 95°; C5-O6-C7-O8 -74°; O6-C7-O8-C9 -75°   0.00
2          C1-C2-N4-C5 -26°; C2-N4-C5-O6 -66°; N4-C5-O6-C7 -78°; C5-O6-C7-O8 66°; O6-C7-O8-C9 69°    0.37
3          C1-C2-N4-C5 19°; C2-N4-C5-O6 71°; N4-C5-O6-C7 94°; C5-O6-C7-O8 -60°; O6-C7-O8-C9 -68°     0.89
4          C1-C2-N4-C5 20°; C2-N4-C5-O6 76°; N4-C5-O6-C7 84°; C5-O6-C7-O8 -69°; O6-C7-O8-C9 -83°     1.33
5          C1-C2-N4-C5 -15°; C2-N4-C5-O6 -81°; N4-C5-O6-C7 180°; C5-O6-C7-O8 -72°; O6-C7-O8-C9 -72°  3.20

CSBCCN:

conformer  shape                                                                     relative energy (kcal/mol)
1          C1-S2-B3-C4 179°; S2-B3-C4-C5 10°; B3-C4-C5-N6 68°; C4-C5-N6-H15 59°      0.00
2          C1-S2-B3-C4 177°; S2-B3-C4-C5 137°; B3-C4-C5-N6 172°; C4-C5-N6-H15 178°   0.30
3          C1-S2-B3-C4 -177°; S2-B3-C4-C5 -135°; B3-C4-C5-N6 62°; C4-C5-N6-H15 -61°  0.37
4          C1-S2-B3-C4 178°; S2-B3-C4-C5 142°; B3-C4-C5-N6 65°; C4-C5-N6-H15 60°     0.80
5          C1-S2-B3-C4 -177°; S2-B3-C4-C5 81°; B3-C4-C5-N6 50°; C4-C5-N6-H15 180°    0.89

CO[C@@](O)(CC(C)C)C(F)(F)F:

conformer  shape                                                                                          relative energy (kcal/mol)
1          C1-O2-C3-O4 -62°; O2-C3-O4-H16 -55°; O2-C3-C5-C6 66°; C3-C5-C6-C7 172°; O2-C3-C9-F10 -51°      0.00
2          C1-O2-C3-O4 -68°; O2-C3-O4-H16 -52°; O2-C3-C5-C6 166°; C3-C5-C6-C7 -175°; O2-C3-C9-F10 172°    1.00
3          C1-O2-C3-O4 -69°; O2-C3-O4-H16 -53°; O2-C3-C5-C6 -95°; C3-C5-C6-C7 152°; O2-C3-C9-F10 178°     1.44
4          C1-O2-C3-O4 -63°; O2-C3-O4-H16 -55°; O2-C3-C5-C6 -163°; C3-C5-C6-C7 -152°; O2-C3-C9-F10 -177°  1.59
5          C1-O2-C3-O4 50°; O2-C3-O4-H16 79°; O2-C3-C5-C6 -76°; C3-C5-C6-C7 64°; O2-C3-C9-F10 -53°        1.73